Electron affinities of radicals (computed, gas phase, 298.15 K, from a machine-learned potential, ±2 kJ/mol)

radical: anion | electron affinity (kJ/mol)
CC#CC#CC[CH]C#N: CC#CC#CC[CH-]C#N | 164.7